Reaction energies (calculated, isolated molecules, 298.15 K, machine-learned potential, ±3 kJ/mol):

reaction: type | ΔH (kJ/mol) | Gibbs energy of reaction (kJ/mol)
FCC(CCl)Sc1n[nH]c2ccccc12 + Cl → CC(CF)Sc1n[nH]c2ccccc12 + ClCl: reverse of the chlorination of a saturated carbon | 116 | 113
CC(CF)Sc1n[nH]c2c(Cl)cccc12 + Cl → CC(CF)Sc1n[nH]c2ccccc12 + ClCl: reverse of the chlorination of the aromatic ring | 120 | 117
CC(CF)Sc1n[nH]c2ccc(Cl)cc12 + Cl → CC(CF)Sc1n[nH]c2ccccc12 + ClCl: reverse of the chlorination of the aromatic ring | 119 | 117
CC(Sc1n[nH]c2ccccc12)C(F)Cl + Cl → CC(CF)Sc1n[nH]c2ccccc12 + ClCl: reverse of the chlorination of a saturated carbon | 129 | 125
Oc1nc(C2CC2Cl)cs1 + Cl → Oc1nc(C2CC2)cs1 + ClCl: reverse of the chlorination of a saturated carbon | 125 | 123
Oc1nc(C2CC2)c(Cl)s1 + Cl → Oc1nc(C2CC2)cs1 + ClCl: reverse of the chlorination of the aromatic ring | 111 | 110
CCCc1csc(O)n1 → Oc1nc(C2CC2)cs1 + [H][H]: reverse of the opening of the three-membered ring with hydrogen | 155 | 122
O=[N+]([O-])c1sc(O)nc1C1CC1 + O → Oc1nc(C2CC2)cs1 + O[N+](=O)[O-]: reverse of the nitration of the aromatic ring with nitric acid | 117 | 111